**Bond lengths and angles (computed, isolated molecules, atoms numbered as in the SMILES, hydrogens last)**

**c1cc(OCc2ccnc3c2CCO3)c2occc2c1**

| bond | length (Å) |
| --- | --- |
| C1:C2 | 1.408 |
| C2:C3 | 1.387 |
| C3-O4 | 1.356 |
| O4-C5 | 1.419 |
| C5-C6 | 1.497 |
| C6:C7 | 1.401 |
| C7:C8 | 1.385 |
| C8:N9 | 1.345 |
| N9:C10 | 1.313 |
| C10:C11 | 1.398 |
| C11-C12 | 1.501 |
| C12-C13 | 1.538 |
| C13-O14 | 1.445 |
| C3:C15 | 1.395 |
| C15:O16 | 1.361 |
| O16:C17 | 1.368 |
| C17:C18 | 1.351 |
| C18:C19 | 1.442 |
| C19:C20 | 1.402 |
| C20:C1 | 1.381 |
| C11:C6 | 1.379 |
| C19:C15 | 1.391 |
| O14-C10 | 1.352 |
| C1-H21 | 1.081 |
| C2-H22 | 1.079 |
| C5-H23 | 1.093 |
| C5-H24 | 1.095 |
| C7-H25 | 1.081 |
| C8-H26 | 1.082 |
| C12-H27 | 1.089 |
| C12-H28 | 1.090 |
| C13-H29 | 1.090 |
| C13-H30 | 1.085 |
| C17-H31 | 1.074 |
| C18-H32 | 1.075 |
| C20-H33 | 1.080 |

| angle | value (degrees) |
| --- | --- |
| C2-C1-C20 | 122.1 |
| C1-C2-C3 | 120.7 |
| C2-C3-O4 | 126.5 |
| C2-C3-C15 | 116.5 |
| O4-C3-C15 | 117.0 |
| C3-O4-C5 | 116.6 |
| O4-C5-C6 | 108.0 |
| C5-C6-C7 | 121.1 |
| C5-C6-C11 | 121.9 |
| C7-C6-C11 | 117.0 |
| C6-C7-C8 | 119.6 |
| C7-C8-N9 | 124.3 |
| C8-N9-C10 | 114.4 |
| N9-C10-C11 | 126.9 |

**O=S(=O)(Nc1ccc2c(c1)CCO2)c1ccccc1**

| bond | length (Å) |
| --- | --- |
| O1=S2 | 1.425 |
| S2=O3 | 1.426 |
| S2-N4 | 1.652 |
| N4-C5 | 1.428 |
| C5:C6 | 1.393 |
| C6:C7 | 1.394 |
| C7:C8 | 1.383 |
| C8:C9 | 1.391 |
| C9:C10 | 1.382 |
| C9-C11 | 1.505 |
| C11-C12 | 1.535 |
| C12-O13 | 1.445 |
| S2-C14 | 1.762 |
| C14:C15 | 1.392 |
| C15:C16 | 1.390 |
| C16:C17 | 1.392 |
| C17:C18 | 1.391 |
| C18:C19 | 1.390 |
| C10:C5 | 1.397 |
| C19:C14 | 1.392 |
| O13-C8 | 1.361 |
| N4-H20 | 1.011 |
| C6-H21 | 1.082 |
| C7-H22 | 1.080 |
| C10-H23 | 1.080 |
| C11-H24 | 1.091 |
| C11-H25 | 1.088 |
| C12-H26 | 1.085 |
| C12-H27 | 1.091 |
| C15-H28 | 1.081 |
| C16-H29 | 1.081 |
| C17-H30 | 1.081 |
| C18-H31 | 1.080 |
| C19-H32 | 1.080 |

| angle | value (degrees) |
| --- | --- |
| O1-S2-O3 | 122.2 |
| O1-S2-N4 | 107.0 |
| O1-S2-C14 | 107.6 |
| O3-S2-N4 | 105.1 |
| O3-S2-C14 | 108.6 |
| N4-S2-C14 | 105.0 |
| S2-N4-C5 | 118.8 |
| N4-C5-C6 | 120.1 |
| N4-C5-C10 | 119.1 |
| C6-C5-C10 | 120.8 |
| C5-C6-C7 | 121.1 |
| C6-C7-C8 | 117.2 |
| C7-C8-C9 | 122.2 |
| C7-C8-O13 | 124.5 |

**COC(=O)[C@@]1(S)CC[C@@H]1/C=N/[C@]1([Si](C)(C)C)Cc2[nH]cnc2S1**

| bond | length (Å) |
| --- | --- |
| C1-O2 | 1.432 |
| O2-C3 | 1.343 |
| C3=O4 | 1.203 |
| C3-C5 | 1.504 |
| C5-S6 | 1.813 |
| C5-C7 | 1.542 |
| C7-C8 | 1.544 |
| C8-C9 | 1.545 |
| C9-C10 | 1.485 |
| C10=N11 | 1.271 |
| N11-C12 | 1.452 |
| C12-Si13 | 1.911 |
| Si13-C14 | 1.865 |
| Si13-C15 | 1.865 |
| Si13-C16 | 1.865 |
| C12-C17 | 1.559 |
| C17-C18 | 1.485 |
| C18:N19 | 1.372 |
| N19:C20 | 1.368 |
| C20:N21 | 1.317 |
| N21:C22 | 1.367 |
| C22-S23 | 1.754 |
| C9-C5 | 1.566 |
| S23-C12 | 1.867 |
| C22:C18 | 1.359 |
| C1-H24 | 1.087 |
| C1-H25 | 1.085 |
| C1-H26 | 1.087 |
| S6-H27 | 1.339 |
| C7-H28 | 1.088 |
| C7-H29 | 1.087 |
| C8-H30 | 1.086 |
| C8-H31 | 1.088 |
| C9-H32 | 1.091 |
| C10-H33 | 1.092 |
| C14-H34 | 1.092 |
| C14-H35 | 1.090 |
| C14-H36 | 1.091 |
| C15-H37 | 1.092 |
| C15-H38 | 1.092 |
| C15-H39 | 1.091 |
| C16-H40 | 1.090 |
| C16-H41 | 1.092 |
| C16-H42 | 1.091 |
| C17-H43 | 1.089 |
| C17-H44 | 1.094 |
| N19-H45 | 1.003 |
| C20-H46 | 1.076 |

| angle | value (degrees) |
| --- | --- |
| C1-O2-C3 | 114.8 |
| O2-C3-O4 | 124.0 |
| O2-C3-C5 | 110.6 |
| O4-C3-C5 | 125.4 |
| C3-C5-S6 | 110.7 |
| C3-C5-C7 | 117.4 |
| C3-C5-C9 | 115.1 |
| S6-C5-C7 | 108.4 |
| S6-C5-C9 | 115.5 |
| C7-C5-C9 | 88.1 |
| C5-C7-C8 | 88.5 |
| C7-C8-C9 | 88.8 |
| C8-C9-C10 | 120.2 |
| C8-C9-C5 | 87.6 |

**COC(=O)[C@@]1(S)CC[C@H]1/C=N/[C@]1([Si](C)(C)C)Cc2[nH]cnc2S1**

| bond | length (Å) |
| --- | --- |
| C1-O2 | 1.440 |
| O2-C3 | 1.336 |
| C3=O4 | 1.206 |
| C3-C5 | 1.518 |
| C5-S6 | 1.800 |
| C5-C7 | 1.548 |
| C7-C8 | 1.542 |
| C8-C9 | 1.544 |
| C9-C10 | 1.486 |
| C10=N11 | 1.269 |
| N11-C12 | 1.456 |
| C12-Si13 | 1.908 |
| Si13-C14 | 1.865 |
| Si13-C15 | 1.864 |
| Si13-C16 | 1.864 |
| C12-C17 | 1.561 |
| C17-C18 | 1.486 |
| C18:N19 | 1.371 |
| N19:C20 | 1.365 |
| C20:N21 | 1.319 |
| N21:C22 | 1.368 |
| C22-S23 | 1.755 |
| C9-C5 | 1.584 |
| S23-C12 | 1.868 |
| C22:C18 | 1.359 |
| C1-H24 | 1.084 |
| C1-H25 | 1.087 |
| C1-H26 | 1.087 |
| S6-H27 | 1.338 |
| C7-H28 | 1.085 |
| C7-H29 | 1.089 |
| C8-H30 | 1.088 |
| C8-H31 | 1.087 |
| C9-H32 | 1.088 |
| C10-H33 | 1.095 |
| C14-H34 | 1.091 |
| C14-H35 | 1.089 |
| C14-H36 | 1.092 |
| C15-H37 | 1.091 |
| C15-H38 | 1.091 |
| C15-H39 | 1.091 |
| C16-H40 | 1.089 |
| C16-H41 | 1.091 |
| C16-H42 | 1.091 |
| C17-H43 | 1.090 |
| C17-H44 | 1.094 |
| N19-H45 | 1.003 |
| C20-H46 | 1.076 |

| angle | value (degrees) |
| --- | --- |
| C1-O2-C3 | 114.7 |
| O2-C3-O4 | 123.6 |
| O2-C3-C5 | 111.6 |
| O4-C3-C5 | 124.6 |
| C3-C5-S6 | 110.6 |
| C3-C5-C7 | 115.8 |
| C3-C5-C9 | 110.5 |
| S6-C5-C7 | 113.4 |
| S6-C5-C9 | 117.2 |
| C7-C5-C9 | 87.7 |
| C5-C7-C8 | 89.8 |
| C7-C8-C9 | 89.4 |
| C8-C9-C10 | 119.0 |
| C8-C9-C5 | 88.4 |

**O=[N+]([O-])c1cnc(Cc2ccccc2)cn1**

| bond | length (Å) |
| --- | --- |
| O1=N2 | 1.213 |
| N2-O3 | 1.225 |
| N2-C4 | 1.481 |
| C4:C5 | 1.387 |
| C5:N6 | 1.332 |
| N6:C7 | 1.336 |
| C7-C8 | 1.503 |
| C8-C9 | 1.512 |
| C9:C10 | 1.395 |
| C10:C11 | 1.389 |
| C11:C12 | 1.392 |
| C12:C13 | 1.390 |
| C13:C14 | 1.391 |
| C7:C15 | 1.399 |
| C15:N16 | 1.329 |
| N16:C4 | 1.314 |
| C14:C9 | 1.393 |
| C5-H17 | 1.079 |
| C8-H18 | 1.089 |
| C8-H19 | 1.090 |
| C10-H20 | 1.082 |
| C11-H21 | 1.081 |
| C12-H22 | 1.081 |
| C13-H23 | 1.081 |
| C14-H24 | 1.083 |
| C15-H25 | 1.082 |

| angle | value (degrees) |
| --- | --- |
| O1-N2-O3 | 125.9 |
| O1-N2-C4 | 118.2 |
| O3-N2-C4 | 115.9 |
| N2-C4-C5 | 119.3 |
| N2-C4-N16 | 116.4 |
| C5-C4-N16 | 124.3 |
| C4-C5-N6 | 120.0 |
| C5-N6-C7 | 117.2 |
| N6-C7-C8 | 117.5 |
| N6-C7-C15 | 120.9 |
| C8-C7-C15 | 121.5 |
| C7-C8-C9 | 110.6 |
| C8-C9-C10 | 120.2 |
| C8-C9-C14 | 120.6 |

**C=C/C=C(/O)CCO**

| bond | length (Å) |
| --- | --- |
| C1=C2 | 1.341 |
| C2-C3 | 1.447 |
| C3=C4 | 1.344 |
| C4-O5 | 1.363 |
| C4-C6 | 1.499 |
| C6-C7 | 1.519 |
| C7-O8 | 1.432 |
| C1-H9 | 1.082 |
| C1-H10 | 1.079 |
| C2-H11 | 1.083 |
| C3-H12 | 1.084 |
| O5-H13 | 0.966 |
| C6-H14 | 1.087 |
| C6-H15 | 1.093 |
| C7-H16 | 1.092 |
| C7-H17 | 1.091 |
| O8-H18 | 0.958 |

| angle | value (degrees) |
| --- | --- |
| C1-C2-C3 | 123.6 |
| C2-C3-C4 | 126.2 |
| C3-C4-O5 | 118.3 |
| C3-C4-C6 | 126.2 |
| O5-C4-C6 | 115.5 |
| C4-C6-C7 | 113.2 |
| C6-C7-O8 | 107.6 |